Geometry (calculated, gas phase, Å, at the energy minimum)

CCO[C@@]1(C(=O)OC)CCCC[C@H]1/N=C\c1ccnn1C, C15H23N3O3:

Rotational constants (GHz): 0.497, 0.199, 0.183

44
CCO[C@@]1(C(=O)OC)CCCC[C@H]1/N=C\c1ccnn1C C15H23N3O3
H 1.115 -0.282 1.545
H -0.325 1.272 -2.446
H -4.174 -0.344 -1.430
H 3.586 4.284 1.702
H -1.205 -4.572 -1.589
N 3.923 2.890 -0.235
H -2.914 -1.444 -1.953
O 0.168 -2.429 -1.253
C 2.407 1.564 -1.263
H 0.174 3.169 0.878
H -3.148 -1.483 0.542
H -1.889 -5.219 -0.069
H -0.156 -4.800 -0.180
H 0.698 -0.074 -0.610
C -1.138 -0.899 0.134
N 2.729 3.013 0.355
H -2.667 0.722 -3.128
C -0.352 0.218 -0.578
H -0.572 -0.463 -2.598
C -0.851 0.418 -2.016
H -2.837 0.255 0.594
O -0.846 -0.958 1.522
H 0.154 -0.409 3.848
C -3.097 -0.514 -1.405
C -1.162 -4.543 -0.503
C 1.772 2.228 -0.218
C 3.731 2.016 -1.223
C -2.359 0.633 -2.086
C 0.401 2.278 0.296
H 2.207 3.373 2.351
C 2.594 3.906 1.486
C -2.638 -0.663 0.041
O -1.517 -3.241 -0.025
H -2.616 1.570 -1.588
C -0.745 -2.251 -0.484
H 0.012 -2.161 3.688
C 0.519 -1.141 1.868
N -0.557 1.445 0.173
H 0.926 -2.031 1.375
H 4.553 1.747 -1.862
C 0.579 -1.289 3.369
H 1.611 -1.402 3.696
H 1.975 0.876 -1.965
H 1.933 4.737 1.245

CCO[C@@]1(C(=O)OC)S[C@H](CN)CC[C@@H]1C(N)=O, C11H20N2O4S:

Rotational constants (GHz): 0.491, 0.327, 0.254

38
CCO[C@@]1(C(=O)OC)S[C@H](CN)CC[C@@H]1C(N)=O C11H20N2O4S
O -1.032 1.403 3.342
H 0.659 2.393 0.884
S 0.512 0.955 -1.050
H 1.562 -1.463 -1.644
H -2.003 2.064 0.008
C 0.820 -3.458 -1.259
H 4.054 -1.054 2.164
C 3.277 -0.645 2.804
H -1.370 -0.270 -1.842
O 2.004 -0.724 2.148
H 3.172 -1.229 3.710
O 2.837 0.575 0.517
C -0.575 0.094 1.418
H 3.510 0.391 3.035
H -0.506 -0.724 2.133
H 0.575 -4.086 -0.404
H -2.151 -0.963 0.424
C -1.238 0.764 -1.509
H -0.657 1.592 -3.408
H 0.379 3.185 2.404
O 0.308 -1.523 -0.003
H -3.194 0.986 -0.711
C 0.528 -0.187 0.385
H -0.075 -3.336 -1.865
C -2.169 1.041 -0.342
H 2.240 -2.233 -0.199
N -2.794 1.426 -3.269
C 1.928 -0.042 1.006
C -1.975 0.048 0.794
N 0.372 2.346 1.849
H 1.578 -3.962 -1.856
H -2.691 0.237 1.592
C -1.480 1.696 -2.691
C -0.435 1.346 2.282
H -2.768 0.577 -3.817
C 1.332 -2.116 -0.799
H -1.469 2.726 -2.333
H -3.062 2.170 -3.898